**Computed vibrations (isolated molecules, harmonic)**

**CC(C)[C@@H](CO)[C@H]1CC[C@@H]2CCSC[C@@H]2C1, C14H26OS**

Vibrational wavenumbers, cm⁻¹: 46, 53, 59, 122, 125, 140, 179, 198, 213, 235, 239, 266, 271, 281, 292, 295, 331, 342, 370, 384, 413, 422, 478, 507, 545, 568, 601, 643, 693, 762, 780, 824, 832, 840, 891, 904, 916, 930, 939, 945, 967, 978, 984, 1002, 1006, 1029, 1062, 1080, 1091, 1093, 1109, 1115, 1125, 1132, 1149, 1165, 1188, 1210, 1213, 1229, 1239, 1259, 1266, 1293, 1300, 1306, 1321, 1335, 1341, 1346, 1353, 1371, 1378, 1381, 1385, 1388, 1398, 1398, 1410, 1411, 1418, 1425, 1437, 1468, 1477, 1482, 1490, 1495, 1499, 1504, 1506, 1517, 1518, 1527, 2971, 2994, 3001, 3012, 3018, 3019, 3023, 3023, 3029, 3033, 3037, 3042, 3046, 3049, 3060, 3071, 3072, 3080, 3098, 3100, 3105, 3106, 3108, 3115, 3119, 3840
Zero-point energy: 241.0 kcal/mol
Entropy at 298.15 K (vibrations below 60 cm^-1 counted as 60): 540.9 J/(mol K)
Rotational constants (GHz): 0.875, 0.255, 0.225

**CC(C)[C@@H](CO)[C@H]1CC[C@@H]2CCSC[C@H]2C1, C14H26OS**

Vibrational wavenumbers, cm⁻¹: 24, 52, 81, 96, 103, 124, 155, 205, 221, 230, 240, 246, 260, 276, 300, 329, 338, 348, 377, 412, 417, 432, 465, 480, 490, 527, 580, 692, 718, 765, 769, 802, 823, 848, 870, 901, 924, 931, 940, 950, 970, 984, 986, 1006, 1017, 1054, 1074, 1077, 1088, 1109, 1110, 1119, 1130, 1142, 1151, 1166, 1193, 1198, 1211, 1232, 1244, 1260, 1276, 1287, 1292, 1301, 1318, 1328, 1330, 1338, 1353, 1363, 1373, 1379, 1385, 1387, 1398, 1402, 1405, 1408, 1416, 1422, 1426, 1466, 1473, 1481, 1489, 1493, 1495, 1500, 1504, 1513, 1518, 1534, 2970, 2971, 2997, 3008, 3010, 3015, 3016, 3021, 3025, 3027, 3028, 3031, 3035, 3039, 3058, 3066, 3070, 3075, 3091, 3098, 3103, 3104, 3109, 3120, 3120, 3844
Zero-point energy: 240.7 kcal/mol
Entropy at 298.15 K (vibrations below 60 cm^-1 counted as 60): 544.2 J/(mol K)
Rotational constants (GHz): 0.895, 0.233, 0.219

**CC(C)[C@@H](CO)COc1nccnn1, C9H15N3O2**

Vibrational wavenumbers, cm⁻¹: 31, 39, 63, 81, 121, 140, 184, 203, 226, 238, 258, 266, 330, 364, 396, 442, 457, 470, 487, 558, 603, 631, 672, 816, 840, 878, 881, 908, 920, 933, 975, 1001, 1002, 1019, 1039, 1065, 1074, 1084, 1125, 1131, 1163, 1184, 1196, 1216, 1242, 1287, 1305, 1339, 1358, 1370, 1375, 1396, 1410, 1418, 1423, 1429, 1449, 1478, 1494, 1507, 1511, 1516, 1521, 1524, 1582, 1602, 2993, 3023, 3032, 3036, 3038, 3068, 3084, 3104, 3110, 3111, 3117, 3128, 3182, 3217, 3821
Zero-point energy: 153.4 kcal/mol
Entropy at 298.15 K (vibrations below 60 cm^-1 counted as 60): 497.0 J/(mol K)
Rotational constants (GHz): 1.277, 0.357, 0.302

**CC(C)[C@@H](CO)c1ccccc1[C@H](O)/C(=N/O)[Si](C)(C)C, C16H27NO3Si**

Vibrational wavenumbers, cm⁻¹: 29, 34, 36, 42, 71, 71, 97, 108, 121, 135, 143, 153, 155, 164, 184, 188, 199, 209, 216, 220, 231, 239, 246, 267, 285, 296, 308, 326, 332, 349, 364, 379, 400, 416, 431, 501, 532, 543, 584, 590, 634, 650, 681, 690, 703, 711, 762, 769, 776, 778, 792, 808, 837, 858, 868, 873, 877, 895, 927, 934, 965, 972, 984, 1001, 1003, 1014, 1037, 1073, 1089, 1112, 1137, 1158, 1169, 1180, 1196, 1204, 1220, 1255, 1277, 1285, 1287, 1291, 1295, 1301, 1317, 1350, 1354, 1364, 1375, 1387, 1402, 1411, 1419, 1428, 1438, 1455, 1462, 1464, 1467, 1470, 1481, 1486, 1490, 1496, 1510, 1513, 1522, 1528, 1623, 1649, 1664, 3018, 3021, 3023, 3024, 3028, 3030, 3030, 3034, 3058, 3094, 3097, 3100, 3106, 3107, 3109, 3111, 3117, 3121, 3132, 3136, 3175, 3185, 3199, 3211, 3741, 3838, 3840
Zero-point energy: 255.5 kcal/mol
Entropy at 298.15 K (vibrations below 60 cm^-1 counted as 60): 705.3 J/(mol K)
Rotational constants (GHz): 0.442, 0.179, 0.174